Computed conformers (isolated molecules, atoms numbered as in the SMILES, hydrogens last, ±0.4 kJ/mol)

O=[N+]([O-])c1ccc(/C=C/C=C/C=C\B(O)O)cc1:

conformer: shape | ΔE (kJ/mol)
1: O1-N2-C4-C5 -179°; C6-C7-C8-C9 -170°; C8-C9-C10-C11 -178°; C10-C11-C12-C13 -178°; C12-C13-B14-O15 177° | 0.0
2: O1-N2-C4-C5 0°; C6-C7-C8-C9 7°; C8-C9-C10-C11 -179°; C10-C11-C12-C13 -179°; C12-C13-B14-O15 -1° | 11.0
3: O1-N2-C4-C5 -180°; C6-C7-C8-C9 9°; C8-C9-C10-C11 -179°; C10-C11-C12-C13 178°; C12-C13-B14-O15 -45° | 13.4
4: O1-N2-C4-C5 1°; C6-C7-C8-C9 -14°; C8-C9-C10-C11 -22°; C10-C11-C12-C13 180°; C12-C13-B14-O15 -177° | 24.4

O=[N+]([O-])c1ccc(/C=C/C=C\C=C/B(O)O)cc1:

1: O1-N2-C4-C5 -179°; C6-C7-C8-C9 -168°; C8-C9-C10-C11 -178°; C10-C11-C12-C13 179°; C12-C13-B14-O15 -174° | 0.0
2: O1-N2-C4-C5 0°; C6-C7-C8-C9 9°; C8-C9-C10-C11 -180°; C10-C11-C12-C13 176°; C12-C13-B14-O15 -37° | 4.5
3: O1-N2-C4-C5 -179°; C6-C7-C8-C9 7°; C8-C9-C10-C11 -179°; C10-C11-C12-C13 -180°; C12-C13-B14-O15 179° | 10.6
4: O1-N2-C4-C5 0°; C6-C7-C8-C9 167°; C8-C9-C10-C11 -37°; C10-C11-C12-C13 168°; C12-C13-B14-O15 -180° | 24.6

CP(C)[C@H]1[C@H](C#Cc2nnc[nH]2)C[C@]1(B(O)O)[N+](=O)[O-]:

1: C1-P2-C4-C5 165°; C13-C14-B15-O16 -161°; C14-B15-O16-H33 -2°; C14-B15-O17-H34 175°; C13-C14-N18-O19 12°; hydrogen bond O16-H···O20 1.99 Å | 0.0
2: C1-P2-C4-C5 68°; C13-C14-B15-O16 -81°; C14-B15-O16-H33 -4°; C14-B15-O17-H34 15°; C13-C14-N18-O19 54°; hydrogen bond O16-H···O19 2.04 Å | 5.8
3: C1-P2-C4-C5 167°; C13-C14-B15-O16 100°; C14-B15-O16-H33 11°; C14-B15-O17-H34 -180°; C13-C14-N18-O19 -172° | 5.9
4: C1-P2-C4-C5 172°; C13-C14-B15-O16 18°; C14-B15-O16-H33 173°; C14-B15-O17-H34 -178°; C13-C14-N18-O19 -126° | 19.3
5: C1-P2-C4-C5 171°; C13-C14-B15-O16 -163°; C14-B15-O16-H33 -179°; C14-B15-O17-H34 174°; C13-C14-N18-O19 -126° | 20.8

CP(C)[C@H]1[C@H](C#Cc2nnc[nH]2)C[C@@]1(B(O)O)[N+](=O)[O-]:

1: C1-P2-C4-C5 172°; C13-C14-B15-O16 -29°; C14-B15-O16-H33 -176°; C14-B15-O17-H34 0°; C13-C14-N18-O19 -178°; hydrogen bond O17-H···O19 1.90 Å | 0.0
2: C1-P2-C4-C5 70°; C13-C14-B15-O16 -29°; C14-B15-O16-H33 -177°; C14-B15-O17-H34 0°; C13-C14-N18-O19 -177°; hydrogen bond O17-H···O19 1.90 Å | 0.3
3: C1-P2-C4-C5 72°; C13-C14-B15-O16 67°; C14-B15-O16-H33 179°; C14-B15-O17-H34 177°; C13-C14-N18-O19 10° | 23.7
4: C1-P2-C4-C5 173°; C13-C14-B15-O16 -109°; C14-B15-O16-H33 177°; C14-B15-O17-H34 178°; C13-C14-N18-O19 10° | 23.9

CC(C)(C)c1cnnc([C@H](CCO)Nc2nnns2)c1:

1: C1-C2-C5-C6 1°; N8-C9-C10-C11 -39°; C9-C10-C11-C12 -58°; C10-C11-C12-O13 -63°; C11-C12-O13-H36 177°; hydrogen bond N14-H···O13 1.98 Å | 0.0
2: C1-C2-C5-C6 125°; N8-C9-C10-C11 -79°; C9-C10-C11-C12 176°; C10-C11-C12-O13 73°; C11-C12-O13-H36 -175°; hydrogen bond N14-H···O13 1.99 Å | 0.7
3: C1-C2-C5-C6 -62°; N8-C9-C10-C11 -68°; C9-C10-C11-C12 175°; C10-C11-C12-O13 73°; C11-C12-O13-H36 -178°; hydrogen bond N14-H···O13 1.96 Å | 1.5
4: C1-C2-C5-C6 179°; N8-C9-C10-C11 -58°; C9-C10-C11-C12 -66°; C10-C11-C12-O13 -69°; C11-C12-O13-H36 -78°; hydrogen bond N14-H···O13 1.98 Å | 2.3
5: C1-C2-C5-C6 1°; N8-C9-C10-C11 115°; C9-C10-C11-C12 -60°; C10-C11-C12-O13 75°; C11-C12-O13-H36 -169°; hydrogen bond N14-H···N8 2.04 Å | 2.5

O=[N+]([O-])[C@H]1CC[C@H](B(O)O)[C@H]2C[C@H]21:

1: O1-N2-C4-C5 152°; C6-C7-B8-O9 -104°; C7-B8-O9-H20 178°; C7-B8-O10-H21 4° | 0.0
2: O1-N2-C4-C5 -30°; C6-C7-B8-O9 -101°; C7-B8-O9-H20 -2°; C7-B8-O10-H21 -176° | 1.5
3: O1-N2-C4-C5 -25°; C6-C7-B8-O9 -154°; C7-B8-O9-H20 -177°; C7-B8-O10-H21 176° | 10.0
4: O1-N2-C4-C5 -33°; C6-C7-B8-O9 -87°; C7-B8-O9-H20 -3°; C7-B8-O10-H21 5° | 11.2